## Conformers, computed (gas phase, atoms numbered as in the SMILES, hydrogens last, ±0.4 kJ/mol)

### C#Cn1ncc(C)c1C(N)=O

conformer	shape	ΔE (kJ/mol)
1	C6-C8-C9-N10 179°; C8-C9-N10-H17 -1°	0.0
2	C6-C8-C9-N10 -26°; C8-C9-N10-H17 -173°	10.2

### O=C(Nc1ncsn1)c1ccc2c(c1)CCNC2

conformer	shape	ΔE (kJ/mol)
1	O1-C2-N3-C4 0°; C2-N3-C4-N5 -166°; O1-C2-C9-C10 -155°	0.0
2	O1-C2-N3-C4 0°; C2-N3-C4-N5 167°; O1-C2-C9-C10 -23°	0.2
3	O1-C2-N3-C4 2°; C2-N3-C4-N5 -170°; O1-C2-C9-C10 23°	0.9
4	O1-C2-N3-C4 1°; C2-N3-C4-N5 -168°; O1-C2-C9-C10 23°	1.1

### C=C(/C=C/c1ccc(OC)cc1)CC(C)=O

conformer	shape	ΔE (kJ/mol)
1	C1-C2-C3-C4 180°; C3-C4-C5-C6 172°; C7-C8-O9-C10 0°; C1-C2-C13-C14 -113°; C2-C13-C14-C15 48°	0.0
2	C1-C2-C3-C4 179°; C3-C4-C5-C6 4°; C7-C8-O9-C10 -1°; C1-C2-C13-C14 113°; C2-C13-C14-C15 -47°	1.2
3	C1-C2-C3-C4 -176°; C3-C4-C5-C6 -177°; C7-C8-O9-C10 1°; C1-C2-C13-C14 -14°; C2-C13-C14-C15 -81°	8.7
4	C1-C2-C3-C4 -177°; C3-C4-C5-C6 -172°; C7-C8-O9-C10 -180°; C1-C2-C13-C14 -14°; C2-C13-C14-C15 -82°	9.6
5	C1-C2-C3-C4 179°; C3-C4-C5-C6 -9°; C7-C8-O9-C10 1°; C1-C2-C13-C14 -107°; C2-C13-C14-C15 -166°	9.8

### C=C(/C=C\c1ccc(OC)cc1)CC(C)=O

conformer	shape	ΔE (kJ/mol)
1	C1-C2-C3-C4 -175°; C3-C4-C5-C6 -117°; C7-C8-O9-C10 0°; C1-C2-C13-C14 -115°; C2-C13-C14-C15 -166°	0.0
2	C1-C2-C3-C4 -157°; C3-C4-C5-C6 -141°; C7-C8-O9-C10 179°; C1-C2-C13-C14 -44°; C2-C13-C14-C15 -79°	6.0
3	C1-C2-C3-C4 -156°; C3-C4-C5-C6 40°; C7-C8-O9-C10 179°; C1-C2-C13-C14 -48°; C2-C13-C14-C15 -76°	6.6
4	C1-C2-C3-C4 44°; C3-C4-C5-C6 38°; C7-C8-O9-C10 179°; C1-C2-C13-C14 -111°; C2-C13-C14-C15 -165°	6.7
5	C1-C2-C3-C4 -39°; C3-C4-C5-C6 132°; C7-C8-O9-C10 -1°; C1-C2-C13-C14 115°; C2-C13-C14-C15 -79°	9.1

### C=COC[P@](C)[C@H]1CN[C@H](C(=O)O[C@@H]2CC[C@H](CN)CC2)[C@@H]1C#N

conformer	shape	ΔE (kJ/mol)
1	C1-C2-O3-C4 -2°; C2-O3-C4-P5 178°; O3-C4-P5-C6 38°; C4-P5-C7-C8 -81°; N9-C10-C11-O12 -1°; O13 on C14 axial; C18 on C17 equatorial	0.0
2	C1-C2-O3-C4 -169°; C2-O3-C4-P5 71°; O3-C4-P5-C6 171°; C4-P5-C7-C8 75°; N9-C10-C11-O12 -5°; O13 on C14 axial; C18 on C17 equatorial; hydrogen bond N9-H···O12 2.21 Å	15.2
3	C1-C2-O3-C4 167°; C2-O3-C4-P5 178°; O3-C4-P5-C6 168°; C4-P5-C7-C8 -98°; N9-C10-C11-O12 -21°; O13 on C14 equatorial; C18 on C17 axial; hydrogen bond N9-H···O12 2.16 Å	17.4
4	C1-C2-O3-C4 -167°; C2-O3-C4-P5 -172°; O3-C4-P5-C6 52°; C4-P5-C7-C8 79°; N9-C10-C11-O12 -7°; O13 on C14 axial; C18 on C17 equatorial	24.1
5	C1-C2-O3-C4 -166°; C2-O3-C4-P5 -174°; O3-C4-P5-C6 -70°; C4-P5-C7-C8 169°; N9-C10-C11-O12 150°; O13 on C14 equatorial; C18 on C17 axial	25.1

### C=COC[P@](C)[C@H]1CN[C@@H](C(=O)O[C@@H]2CC[C@H](CN)CC2)[C@H]1C#N

conformer	shape	ΔE (kJ/mol)
1	C1-C2-O3-C4 -1°; C2-O3-C4-P5 -180°; O3-C4-P5-C6 55°; C4-P5-C7-C8 -174°; N9-C10-C11-O12 4°; hydrogen bond N9-H···O12 2.21 Å	0.0
2	C1-C2-O3-C4 -1°; C2-O3-C4-P5 -179°; O3-C4-P5-C6 55°; C4-P5-C7-C8 -173°; N9-C10-C11-O12 4°; hydrogen bond N9-H···O12 2.21 Å	1.7
3	C1-C2-O3-C4 0°; C2-O3-C4-P5 -179°; O3-C4-P5-C6 52°; C4-P5-C7-C8 80°; N9-C10-C11-O12 3°; hydrogen bond N9-H···O12 2.22 Å	4.8
4	C1-C2-O3-C4 5°; C2-O3-C4-P5 -103°; O3-C4-P5-C6 55°; C4-P5-C7-C8 180°; N9-C10-C11-O12 -162°; O13 on C14 equatorial; C18 on C17 axial	6.7
5	C1-C2-O3-C4 0°; C2-O3-C4-P5 -178°; O3-C4-P5-C6 45°; C4-P5-C7-C8 -106°; N9-C10-C11-O12 -169°; O13 on C14 equatorial; C18 on C17 axial	7.8